## Computed reaction enthalpies from bond strengths (gas phase, 298.15 K, bond dissociation enthalpies in kcal/mol, from a machine-learned potential, ±0.5 kcal/mol)

C#CC=Cc1ccccc1 + F -> C#CC=CF + c1ccccc1: ΔH 17.4 kcal/mol
  broken: C-C in C#CC=Cc1ccccc1 119.0, F-H in F 136.3
  formed: C-F in C#CC=CF 125.3, C-H in c1ccccc1 112.6

CC(C)(C)CNC(=O)NCc1ccccc1 + C -> CNCC(C)(C)C + O=CNCc1ccccc1: ΔH 25.1 kcal/mol
  broken: N-C in CC(C)(C)CNC(=O)NCc1ccccc1 95.0, C-H in C 104.7
  formed: N-C in CNCC(C)(C)C 80.3, C-H in O=CNCc1ccccc1 94.3

OCC=CCOO + C -> CC(O)C=CCOO + [H][H]: ΔH 9.1 kcal/mol
  broken: C-H in OCC=CCOO 80.1, C-H in C 104.7
  formed: C-C in CC(O)C=CCOO 71.6, H-H in [H][H] 104.1